# Calculated vibrations (isolated molecules, harmonic)

## FC(F)(F)CCCc1ccco1, C8H9F3O

Vibrational wavenumbers, cm⁻¹: 27, 35, 52, 103, 158, 185, 233, 344, 364, 393, 450, 544, 557, 610, 637, 668, 688, 748, 795, 821, 844, 877, 898, 902, 937, 990, 1024, 1043, 1078, 1104, 1133, 1175, 1182, 1228, 1245, 1271, 1282, 1294, 1343, 1366, 1379, 1423, 1435, 1483, 1485, 1510, 1553, 1646, 3048, 3060, 3068, 3095, 3108, 3127, 3256, 3268, 3294
Zero-point energy: 424 kJ/mol
Entropy at 298.15 K (vibrations below 60 cm^-1 counted as 60): 439.5 J/(mol K)
Rotational constants (GHz): 1.935, 0.432, 0.414

## N#C[C@@H]1CC[C@@H](CN)C[C@@H]1CO, C9H16N2O

Vibrational wavenumbers, cm⁻¹: 58, 78, 102, 127, 159, 170, 201, 243, 252, 277, 297, 307, 371, 417, 434, 459, 485, 564, 610, 626, 776, 810, 839, 859, 884, 920, 948, 1000, 1015, 1021, 1073, 1083, 1089, 1096, 1106, 1134, 1148, 1169, 1223, 1234, 1260, 1273, 1282, 1304, 1331, 1335, 1345, 1351, 1376, 1390, 1394, 1399, 1408, 1413, 1467, 1486, 1493, 1500, 1507, 1534, 1664, 2287, 2996, 3006, 3016, 3019, 3030, 3036, 3050, 3051, 3068, 3074, 3077, 3098, 3100, 3504, 3594, 3862
Zero-point energy: 652 kJ/mol
Entropy at 298.15 K (vibrations below 60 cm^-1 counted as 60): 460.9 J/(mol K)
Rotational constants (GHz): 1.424, 0.594, 0.464

## N#C[C@@H]1CC[C@H](CN)C[C@@H]1CO, C9H16N2O

Vibrational wavenumbers, cm⁻¹: 63, 72, 109, 134, 148, 169, 199, 232, 242, 246, 302, 321, 349, 419, 429, 448, 538, 547, 616, 646, 798, 808, 835, 874, 904, 952, 959, 972, 1007, 1033, 1067, 1075, 1087, 1102, 1116, 1131, 1159, 1171, 1186, 1237, 1258, 1266, 1284, 1300, 1311, 1325, 1343, 1358, 1366, 1374, 1396, 1403, 1416, 1431, 1460, 1490, 1493, 1505, 1516, 1528, 1660, 2283, 2974, 2980, 3007, 3012, 3023, 3029, 3040, 3052, 3059, 3066, 3088, 3094, 3110, 3504, 3591, 3864
Zero-point energy: 652 kJ/mol
Entropy at 298.15 K (vibrations below 60 cm^-1 counted as 60): 461.4 J/(mol K)
Rotational constants (GHz): 1.514, 0.568, 0.499

## NC(=O)COC(=S)CS, C4H7NO2S2

Vibrational wavenumbers, cm⁻¹: 45, 66, 67, 94, 190, 262, 300, 313, 348, 377, 430, 507, 540, 606, 622, 678, 721, 764, 807, 875, 980, 1031, 1069, 1104, 1160, 1233, 1275, 1282, 1332, 1390, 1404, 1464, 1471, 1633, 1776, 2697, 3089, 3100, 3165, 3174, 3572, 3716
Zero-point energy: 303 kJ/mol
Entropy at 298.15 K (vibrations below 60 cm^-1 counted as 60): 425.2 J/(mol K)
Rotational constants (GHz): 1.666, 0.798, 0.651

## FC(F)(F)O[C@@]12CCC[C@@H]1[C@@H](Cl)CC2, C9H12ClF3O

Vibrational wavenumbers, cm⁻¹: 49, 51, 90, 147, 168, 191, 204, 240, 316, 332, 376, 386, 420, 466, 495, 540, 584, 593, 631, 666, 709, 756, 816, 846, 873, 878, 898, 932, 955, 981, 987, 1012, 1027, 1048, 1079, 1107, 1130, 1177, 1185, 1186, 1204, 1215, 1247, 1251, 1275, 1287, 1298, 1308, 1316, 1335, 1349, 1350, 1357, 1371, 1378, 1487, 1494, 1501, 1505, 1515, 3040, 3044, 3056, 3062, 3072, 3074, 3104, 3108, 3114, 3129, 3130, 3144
Zero-point energy: 542 kJ/mol
Entropy at 298.15 K (vibrations below 60 cm^-1 counted as 60): 461.2 J/(mol K)
Rotational constants (GHz): 1.058, 0.387, 0.342

## CC#C/C=C(/C)CC, C8H12

Vibrational wavenumbers, cm⁻¹: 8, 32, 95, 98, 178, 213, 242, 270, 278, 363, 392, 455, 518, 581, 773, 809, 828, 847, 981, 1021, 1047, 1054, 1057, 1094, 1110, 1204, 1229, 1309, 1337, 1392, 1412, 1418, 1420, 1484, 1492, 1492, 1493, 1500, 1508, 1514, 1688, 2293, 3027, 3033, 3040, 3046, 3086, 3092, 3117, 3118, 3121, 3121, 3125, 3158
Zero-point energy: 458 kJ/mol
Entropy at 298.15 K (vibrations below 60 cm^-1 counted as 60): 418.0 J/(mol K)
Rotational constants (GHz): 3.527, 1.012, 0.831